**Computed reaction energies (gas phase, 298.15 K, machine-learned potential, ±0.04 eV)**

reaction: heat of reaction (eV)
COP(=O)(OC)OCN + ClCl ⇌ COP(=O)(OCN)OCCl + Cl: -1.214
COP(=O)(OC)OCN + O ⇌ CO + COP(=O)(O)OCN: 0.173
COP(=O)(OC)OCN(C)C + O ⇌ CO + COP(=O)(O)OCN(C)C: 0.095
COP(=O)(OC)OCN(C)C + O ⇌ CN(C)CO + COP(=O)(O)OC: 0.163
COP(=O)(OC)OCOC(C)=O + O ⇌ CC(=O)O + COP(=O)(OC)OCO: -0.104
COP(=O)(OC)OCOC(C)=O + C ⇌ CC + COP(=O)(OC)OCOC=O: 0.474
COP(=O)(OC)OCOc1ccccc1 + ClCl ⇌ COP(=O)(OCCl)OCOc1ccccc1 + Cl: -1.206
COP(=O)(OC)OCOc1ccccc1 + ClCl ⇌ COP(=O)(OC)OCOc1ccc(Cl)cc1 + Cl: -1.240
COP(=O)(OC)OCS(C)(=O)=O + O ⇌ COP(=O)(O)OC + CS(=O)(=O)CO: -0.009
COP(=O)(OC)OCS(C)(=O)=O + ClCl ⇌ COP(=O)(OC)OCS(=O)(=O)CCl + Cl: -0.959
COP(=O)(OC)OC[N+](=O)[O-] + 3 [H][H] ⇌ COP(=O)(OC)OCN + 2 O: -4.842
COP(=O)(OC)OC[N+](=O)[O-] + ClCl ⇌ COP(=O)(OC)OC(Cl)[N+](=O)[O-] + Cl: -1.016
COP(=O)(OC)OCc1ccc(C#N)cc1 + C ⇌ COP(=O)(OC)OC + Cc1ccc(C#N)cc1: 0.184
COP(=O)(OC)OCc1ccc(C#N)cc1 + ClCl ⇌ COP(=O)(OC)OCc1ccc(C#N)c(Cl)c1 + Cl: -1.179
COP(=O)(OC)OCc1ccc(C(F)(F)F)cc1 + ClCl ⇌ COP(=O)(OC)OC(Cl)c1ccc(C(F)(F)F)cc1 + Cl: -1.237
COP(=O)(OC)OCc1ccc(C(F)(F)F)cc1 + ClCl ⇌ COP(=O)(OC)OCc1ccc(C(F)(F)F)c(Cl)c1 + Cl: -1.128
COP(=O)(OC)OCc1ccc(Cl)cc1 + ClCl ⇌ COP(=O)(OC)OCc1ccc(Cl)c(Cl)c1 + Cl: -1.178
COP(=O)(OC)OCc1ccc(Cl)cc1 + O[N+](=O)[O-] ⇌ COP(=O)(OC)OCc1ccc(Cl)cc1[N+](=O)[O-] + O: -1.144
COP(=O)(OC)OCc1ccc(F)cc1 + C ⇌ COP(=O)(OC)OC + Cc1ccc(F)cc1: 0.233
COP(=O)(OC)OCc1ccc(F)cc1 + ClCl ⇌ COP(=O)(OC)OC(Cl)c1ccc(F)cc1 + Cl: -1.257
COP(=O)(OC)OCc1ccc(N)cc1 + ClCl ⇌ COP(=O)(OC)OC(Cl)c1ccc(N)cc1 + Cl: -1.277
COP(=O)(OC)OCc1ccc(N)cc1 + C ⇌ COP(=O)(OC)OC + Cc1ccc(N)cc1: 0.274
COP(=O)(OC)OCc1ccc([N+](=O)[O-])cc1 + 3 [H][H] ⇌ COP(=O)(OC)OCc1ccc(N)cc1 + 2 O: -4.780
COP(=O)(OC)OCc1ccc([N+](=O)[O-])cc1 + ClCl ⇌ COP(=O)(OC)OCc1ccc([N+](=O)[O-])cc1Cl + Cl: -1.224